**Computed proton affinities (isolated molecules, 298.15 K, from a machine-learned potential, ±0.5 kcal/mol)**

O=C(CS)OP(=O)(O)O

ion formed,atom,proton affinity (kcal/mol)
O=C(CS)OP(O)(O)=[OH+],O,200.9
O=P(O)(O)OC(=[OH+])CS,O,190.8
O=C(C[SH2+])OP(=O)(O)O,S,183.0

OCOC=CC(F)(F)F

ion formed,atom,proton affinity (kcal/mol)
[OH2+]COC=CC(F)(F)F,O,177.3
OC[OH+]C=CC(F)(F)F,O,176.4

C#CN1C=CCC1

ion formed,atom,proton affinity (kcal/mol)
C#C[NH+]1C=CCC1,N,204.2

C=CC(C#N)CCO

ion formed,atom,proton affinity (kcal/mol)
C=CC(C#[NH+])CCO,N,194.1
C=CC(C#N)CC[OH2+],O,191.8